## Bond dissociation enthalpies of NCc1ccc(Cc2ccccc2)o1 (calculated, isolated molecules, 298.15 K, from a machine-learned potential, ±2 kJ/mol)

| bond | radicals formed | bond dissociation enthalpy (kJ/mol) |
| --- | --- | --- |
| C-N | amino radical ([NH2]) + [CH2]c1ccc(Cc2ccccc2)o1 | 292 |
| C-C | [CH2]N + [c]1ccc(Cc2ccccc2)o1 | 437 |
| C-C | NCc1cc[c]o1 + benzyl radical ([CH2]c1ccccc1) | 418 |
| C-C | [CH2]c1ccc(CN)o1 + phenyl radical ([c]1ccccc1) | 364 |
| N-H | [NH]Cc1ccc(Cc2ccccc2)o1 + hydrogen atom ([H]) | 424 |
| C-H | N[CH]c1ccc(Cc2ccccc2)o1 + hydrogen atom ([H]) | 331 |
| C-H | NCc1[c]cc(Cc2ccccc2)o1 + hydrogen atom ([H]) | 500 |
| C-H | NCc1c[c]c(Cc2ccccc2)o1 + hydrogen atom ([H]) | 502 |
| C-H | NCc1ccc([CH]c2ccccc2)o1 + hydrogen atom ([H]) | 332 |
| C-H | NCc1ccc(Cc2[c]cccc2)o1 + hydrogen atom ([H]) | 472 |
| C-H | NCc1ccc(Cc2c[c]ccc2)o1 + hydrogen atom ([H]) | 471 |
| C-H | NCc1ccc(Cc2cc[c]cc2)o1 + hydrogen atom ([H]) | 472 |